Calculated tautomeric equilibria (isolated molecules, 298.15 K, machine-learned potential, ±0.4 kcal/mol)

tautomer A       tautomer B     ΔH (A to B) (kcal/mol)  ΔG (A to B) (kcal/mol)
C#CC1=CCC(=N)O1  C#Cc1ccc(N)o1  -5.2                    -5.4